# Electron affinities of radicals, calculated (gas phase, 298.15 K, ±1.8 kJ/mol)

| radical | anion | electron affinity (kJ/mol) |
| --- | --- | --- |
| FC1[N]C1[SiH3] | FC1[N-]C1[SiH3] | 190 |
| N#C[CH]C1NC1CF | N#C[CH-]C1NC1CF | 184 |
| N#CCC1[N]C1CF | N#CCC1[N-]C1CF | 188 |
| NC1[N]C1C1CO1 | NC1[N-]C1C1CO1 | 134 |
| [NH]C1NC1CO | [NH-]C1NC1CO | 155 |
| NC1[N]C1CO | NC1[N-]C1CO | 161 |
| NC1NC1C[O] | NC1NC1C[O-] | 232 |
| [NH]C1NC1O | [NH-]C1NC1O | 151 |
| NC1[N]C1O | NC1[N-]C1O | 163 |
| NC1[N]C1S | NC1[N-]C1S | 165 |
| NC1NC1[S] | NC1NC1[S-] | 227 |
| [NH]CC1NC1CF | [NH-]CC1NC1CF | 128 |
| NCC1[N]C1CF | NCC1[N-]C1CF | 145 |
| [O]C(=O)C1NC1Cl | O=C([O-])C1NC1Cl | 399 |
| O=C(O)[C]1NC1Cl | O=C(O)[C-]1NC1Cl | 203 |
| [O]C(=O)C1NC1S | O=C([O-])C1NC1S | 396 |
| O=C(O)[C]1NC1S | O=C(O)[C-]1NC1S | 199 |
| O=C(O)C1[N]C1S | O=C(O)C1[N-]C1S | 247 |
| O=C(O)C1NC1[S] | O=C(O)C1NC1[S-] | 289 |
| O=C[C]1NC1C1CCC1 | O=C[C-]1NC1C1CCC1 | 160 |
| O=CC1[N]C1C1CCC1 | O=CC1[N-]C1C1CCC1 | 177 |
| O=C[C]1NC1Cl | O=C[C-]1NC1Cl | 200 |
| O=C[C]1NC1[SiH3] | O=C[C-]1NC1[SiH3] | 171 |
| O=CC1[N]C1[SiH3] | O=CC1[N-]C1[SiH3] | 190 |